## Bond dissociation enthalpies (calculated, gas phase, 298.15 K, some bonds left out, from a machine-learned potential, ±0.02 eV)

### CC(C)c1c(CO)cccc1C(N)=O

bond	radicals formed	bond dissociation enthalpy (eV)
C-H	CC(C)c1c(CO)c[c]cc1C(N)=O + hydrogen atom, [H]	4.904
C-H	CC(C)c1c(CO)[c]ccc1C(N)=O + hydrogen atom, [H]	4.869
C-H	CC(C)c1c(C(N)=O)[c]ccc1CO + hydrogen atom, [H]	4.865
N-H	CC(C)c1c(CO)cccc1C([NH])=O + hydrogen atom, [H]	4.860
O-H	CC(C)c1c(C[O])cccc1C(N)=O + hydrogen atom, [H]	4.558
C-H	[CH2]C(C)c1c(CO)cccc1C(N)=O + hydrogen atom, [H]	4.353
C-N	CC(C)c1c([C]=O)cccc1CO + amino radical, [NH2]	4.147
C-C	CC(C)c1[c]cccc1CO + N[C]=O	4.129
C-C	CC(C)c1[c]cccc1C(N)=O + [CH2]O	4.110
C-C	isopropyl radical, C[CH]C + NC(=O)c1[c]c(CO)ccc1	4.088
C-H	C[C](C)c1c(CO)cccc1C(N)=O + hydrogen atom, [H]	3.907
C-H	CC(C)c1c([CH]O)cccc1C(N)=O + hydrogen atom, [H]	3.642
C-O	[CH2]c1cccc(C(N)=O)c1C(C)C + hydroxyl radical, [OH]	3.559
C-C	methyl radical, [CH3] + C[CH]c1c(CO)cccc1C(N)=O	3.323

### CS(=O)(=O)CCO[N+](=O)[O-]

bond	radicals formed	bond dissociation enthalpy (eV)
C-H	[CH2]S(=O)(=O)CCO[N+](=O)[O-] + hydrogen atom, [H]	4.541
C-H	CS(=O)(=O)[CH]CO[N+](=O)[O-] + hydrogen atom, [H]	4.435
C-C	[CH2]S(C)(=O)=O + [CH2]O[N+](=O)[O-]	3.983
C-O	[CH2]CS(C)(=O)=O + [O][N+](=O)[O-]	3.501
C-S	methyl radical, [CH3] + O=[N+]([O-])OCC[S](=O)=O	3.179
C-S	C[S](=O)=O + [CH2]CO[N+](=O)[O-]	3.090
N-O	CS(=O)(=O)CC[O] + O=[N+][O-]	1.747

### Cc1cccc(C(=O)O)c1-c1ccccc1

bond	radicals formed	bond dissociation enthalpy (eV)
C-C	Cc1[c]c(C(=O)O)ccc1 + phenyl radical, [c]1ccccc1	4.924
C-H	Cc1cc[c]c(C(=O)O)c1-c1ccccc1 + hydrogen atom, [H]	4.923
C-H	Cc1cccc(C(=O)O)c1-c1[c]cccc1 + hydrogen atom, [H]	4.899
C-H	Cc1c[c]cc(C(=O)O)c1-c1ccccc1 + hydrogen atom, [H]	4.898
C-H	Cc1cccc(C(=O)O)c1-c1cc[c]cc1 + hydrogen atom, [H]	4.893
C-H	Cc1cccc(C(=O)O)c1-c1c[c]ccc1 + hydrogen atom, [H]	4.880
C-H	Cc1[c]ccc(C(=O)O)c1-c1ccccc1 + hydrogen atom, [H]	4.871
O-H	Cc1cccc(C([O])=O)c1-c1ccccc1 + hydrogen atom, [H]	4.623
C-O	Cc1cccc([C]=O)c1-c1ccccc1 + hydroxyl radical, [OH]	4.619
C-C	methyl radical, [CH3] + O=C(O)c1ccc[c]c1-c1ccccc1	4.469
C-C	Cc1ccc[c]c1-c1ccccc1 + O=[C]O	4.467
C-H	[CH2]c1cccc(C(=O)O)c1-c1ccccc1 + hydrogen atom, [H]	3.906

### COC(=O)c1cc(C(C)=O)on1

bond	radicals formed	bond dissociation enthalpy (eV)
C-H	COC(=O)c1[c]c(C(C)=O)on1 + hydrogen atom, [H]	5.375
C-C	CO[C]=O + CC(=O)c1c[c]no1	4.688
C-C	COC(=O)c1c[c]on1 + acetyl radical, C[C]=O	4.482
C-O	methoxy radical, C[O] + CC(=O)c1cc([C]=O)no1	4.393
C-H	[CH2]OC(=O)c1cc(C(C)=O)on1 + hydrogen atom, [H]	4.324
C-H	[CH2]C(=O)c1cc(C(=O)OC)no1 + hydrogen atom, [H]	4.157
C-O	methyl radical, [CH3] + CC(=O)c1cc(C([O])=O)no1	3.916
C-C	COC(=O)c1cc([C]=O)on1 + methyl radical, [CH3]	3.852

### CCc1ccncc1C#N

bond	radicals formed	bond dissociation enthalpy (eV)
C-C	CCc1[c]cncc1 + [C]#N	5.819
C-H	CCc1[c]cncc1C#N + hydrogen atom, [H]	4.931
C-H	CCc1ccn[c]c1C#N + hydrogen atom, [H]	4.706
C-H	CCc1c[c]ncc1C#N + hydrogen atom, [H]	4.680
C-C	ethyl radical, [CH2]C + N#Cc1[c]ccnc1	4.586
C-H	[CH2]Cc1ccncc1C#N + hydrogen atom, [H]	4.440
C-H	C[CH]c1ccncc1C#N + hydrogen atom, [H]	3.806
C-C	methyl radical, [CH3] + [CH2]c1ccncc1C#N	3.421

### Clc1cnoc1SCCc1ccc(Br)s1

bond	radicals formed	bond dissociation enthalpy (eV)
C-H	Clc1[c]noc1SCCc1ccc(Br)s1 + hydrogen atom, [H]	5.115
C-H	Clc1cnoc1SCCc1c[c]c(Br)s1 + hydrogen atom, [H]	5.069
C-H	Clc1cnoc1SCCc1[c]cc(Br)s1 + hydrogen atom, [H]	5.009
C-C	[CH2]CSc1oncc1Cl + Brc1cc[c]s1	4.752
C-Cl	chlorine atom, [Cl] + Brc1ccc(CCSc2[c]cno2)s1	4.429
C-S	Clc1[c]onc1 + [S]CCc1ccc(Br)s1	4.276
C-H	Clc1cnoc1S[CH]Cc1ccc(Br)s1 + hydrogen atom, [H]	4.139
C-H	Clc1cnoc1SC[CH]c1ccc(Br)s1 + hydrogen atom, [H]	3.664
C-Br	Clc1cnoc1SCCc1cc[c]s1 + bromine atom, [Br]	3.653
C-C	[CH2]Sc1oncc1Cl + [CH2]c1ccc(Br)s1	3.118
C-S	[S]c1oncc1Cl + [CH2]Cc1ccc(Br)s1	2.970